Calculated positions (Å) and forces (kcal/mol/Å, ±0.2), one bond to hydrogen stretched or pressed. Atoms in the order of the SMILES, hydrogens last

molecule	bond	relaxed length (Å)	length (Å)	force on H, away from its neighbour (kcal/mol/Å)	energy above the relaxed shape (kcal/mol)
C=CC/C=C/[C@@H]1C[C@@H]1C=C	C9–H22	1.083	1.300	-94.2	12.5
COCCCO[N+](=O)[O-]	C4–H15	1.091	0.960	145.4	8.3

C=CC/C=C/[C@@H]1C[C@@H]1C=C

atom	x (Å)	y (Å)	z (Å)	Fx (kcal/mol/Å)	Fy (kcal/mol/Å)	Fz (kcal/mol/Å)
C1	0.289	3.888	0.694	-0.2	0.4	0.3
C2	-0.564	3.318	1.544	-0.1	0.2	0.0
C3	-0.761	1.837	1.718	0.7	-0.1	0.4
C4	0.255	0.992	1.019	1.0	0.2	0.3
C5	-0.025	0.150	0.023	-0.9	0.4	-0.3
C6	0.981	-0.672	-0.670	0.2	0.6	0.0
C7	0.795	-1.035	-2.117	0.9	-0.2	0.3
C8	0.686	-2.112	-1.072	-4.5	4.6	-1.6
C9	-0.618	-2.731	-0.782	-67.0	45.7	-10.0
C10	-0.769	-3.993	-0.377	-5.7	3.1	-0.6
H11	0.921	3.296	0.047	0.1	-0.1	-0.2
H12	0.368	4.964	0.624	0.0	-0.6	0.0
H13	-1.185	3.951	2.168	0.0	0.0	0.0
H14	-0.744	1.615	2.790	0.0	0.1	-0.2
H15	-1.762	1.566	1.374	-0.4	-0.1	-0.1
H16	1.285	1.092	1.351	-0.5	0.0	-0.1
H17	-1.054	0.065	-0.314	0.6	0.2	0.3
H18	2.000	-0.497	-0.350	-0.1	-0.2	0.0
H19	1.660	-1.035	-2.763	-0.1	0.0	0.1
H20	-0.126	-0.715	-2.583	-0.2	-0.3	0.1
H21	1.530	-2.784	-0.990	-0.8	-0.9	0.3
H22	-1.674	-1.991	-0.946	76.4	-54.0	11.4
H23	0.086	-4.641	-0.231	0.5	1.2	-0.4
H24	-1.747	-4.406	-0.183	0.2	-0.3	0.1

COCCCO[N+](=O)[O-]

atom	x (Å)	y (Å)	z (Å)	Fx (kcal/mol/Å)	Fy (kcal/mol/Å)	Fz (kcal/mol/Å)
C1	2.329	-1.272	0.728	0.1	0.6	0.3
O2	0.933	-1.079	0.711	-0.3	-0.1	0.0
C3	0.588	0.238	1.081	2.1	2.3	-1.7
C4	-0.919	0.367	1.019	55.9	90.9	-87.9
C5	-1.479	0.079	-0.355	1.3	2.4	-1.4
O6	-0.954	1.119	-1.209	-0.6	-0.7	-0.7
N7	-1.341	0.983	-2.544	0.3	1.1	-0.2
O8	-0.872	1.828	-3.256	-0.4	-0.8	0.5
O9	-2.080	0.071	-2.822	0.3	0.1	0.0
H10	2.830	-0.579	0.045	-0.3	-0.3	0.0
H11	2.521	-2.292	0.409	0.0	-0.4	-0.1
H12	2.734	-1.126	1.734	-0.1	0.0	-0.2
H13	1.065	0.954	0.403	0.2	-0.3	0.5
H14	0.940	0.450	2.097	-0.2	-0.1	-0.1
H15	-1.314	-0.261	1.629	-59.4	-95.0	92.7
H16	-1.211	1.368	1.336	1.1	0.9	-1.6
H17	-2.566	0.123	-0.367	-0.1	-0.1	0.1
H18	-1.147	-0.887	-0.723	0.0	-0.6	-0.2